## Electron affinities of radicals (computed, isolated molecules, 298.15 K, ±0.03 eV)

radical	anion	electron affinity (eV)
[CH2]C(=O)Oc1cccc(OCSC)c1	[CH2-]C(=O)Oc1cccc(OCSC)c1	2.225